Geometry of CN(O)C[Si@@](CCO)(CO[C@]1(C)C[C@H]1[N+](=O)[O-])c1cc[nH]c1, C13H23N3O5Si (computed, gas phase, Å, at the energy minimum)

45
CN(O)C[Si@@](CCO)(CO[C@]1(C)C[C@H]1[N+](=O)[O-])c1cc[nH]c1 C13H23N3O5Si
H 0.7744 -3.1710 -0.6856
H 1.0745 -3.6311 1.6552
H -4.8924 -0.9646 -1.2989
C 1.0076 -0.9560 -2.4487
H -0.7954 -3.0047 0.0841
H 3.9424 -2.3112 -3.3079
H 0.2038 -2.1748 2.1375
C 0.1140 1.6219 2.2127
C -1.7387 -0.4501 -1.1219
H -1.8448 1.6315 1.1474
H -0.9123 2.2053 4.0647
C 0.1968 -2.5515 0.0058
N -1.4862 3.5982 1.8094
C 0.8595 -2.6000 1.3778
C -2.8282 -1.2944 -1.0215
C -2.2778 0.8297 -1.4875
N 2.2272 -1.7487 -2.2780
N -3.9626 -0.5904 -1.3065
C -3.6391 0.7099 -1.5911
H 0.2820 1.5024 -0.2215
O 0.3705 0.4185 1.5543
H 1.7257 2.8074 1.4413
H -4.3961 1.4332 -1.8358
H 3.3252 -0.7016 -3.7531
O 3.0240 -1.0766 -1.2798
H 2.0553 1.9975 2.9791
H 0.3956 -1.4601 -3.2017
H 1.8182 0.6822 0.0664
C -1.2734 2.1558 1.8967
H 2.8980 -1.6080 -0.4789
H 1.0162 3.4290 2.9358
O -1.9024 4.0183 0.7380
H 1.2351 0.0513 -2.8328
H -1.4123 0.5591 3.4015
C 1.2969 2.5253 2.4020
Si 0.0392 -0.8697 -0.8298
C 0.7365 0.5832 0.1652
C -0.9687 1.5272 3.2270
O 2.1119 -1.9108 1.3917
H 2.4694 -2.1701 -4.2877
H -2.8833 -2.3390 -0.7681
H -1.7266 1.7420 -1.6480
O -1.2207 4.2967 2.7783
C 3.0438 -1.7246 -3.4775
H 1.9174 -1.0168 1.6907

Rotational constants (GHz): 0.324, 0.187, 0.150